Distorted molecules: calculated positions (bohr), relaxed positions (bohr), forces (hartree/bohr, ±0.00018) and work on the way back, half of force times distance (hartree); atoms in the order of the SMILES, hydrogens last

## C=C(C)/C=C\OCC(=C)[C@@H]1CO1

26
positions, relaxed positions, forces, work
C -2.392 -7.369 0.954 -2.400 -7.397 0.926 -0.0194 -0.0008 0.0054 0.0000
C -2.202 -4.948 0.163 -2.210 -4.989 0.144 -0.0196 -0.0146 0.0030 0.0003
C -4.411 -3.139 0.446 -4.356 -3.168 0.510 0.0045 -0.0038 0.0328 0.0012
C 0.094 -4.191 -1.040 0.125 -4.161 -1.074 0.0349 0.0561 -0.0351 0.0020
C 0.730 -1.837 -2.082 0.729 -1.877 -1.983 -0.0316 -0.0540 0.0373 0.0029
O -0.827 0.181 -2.011 -0.850 0.154 -1.958 -0.0025 -0.0099 0.0050 0.0003
C 0.405 2.453 -2.638 0.344 2.474 -2.633 -0.0526 0.0277 -0.0137 0.0019
C 2.217 3.325 -0.741 2.238 3.311 -0.695 -0.0191 -0.0057 0.0323 0.0006
C 4.531 3.900 -1.346 4.611 3.898 -1.299 0.0735 0.0187 0.0142 0.0033
C 1.318 3.431 1.961 1.292 3.460 1.942 -0.0097 0.0149 -0.0120 0.0005
C 0.806 5.909 3.228 0.853 5.910 3.169 0.0542 0.0005 -0.0656 0.0032
O 3.029 4.365 3.747 3.000 4.401 3.796 -0.0083 0.0083 0.0096 0.0005
H -4.169 -8.096 1.833 -4.094 -8.082 1.836 0.0200 0.0071 -0.0087 0.0008
H -0.838 -8.658 0.647 -0.861 -8.718 0.668 -0.0009 -0.0017 0.0029 0.0001
H -5.016 -2.347 -1.338 -4.983 -2.395 -1.291 -0.0018 0.0006 -0.0015 -0.0001
H -5.997 -4.099 1.486 -5.938 -4.112 1.422 0.0141 0.0081 -0.0156 0.0009
H -3.781 -1.577 1.711 -3.777 -1.568 1.670 -0.0065 -0.0059 -0.0121 0.0002
H 1.649 -5.509 -1.333 1.583 -5.580 -1.288 -0.0084 -0.0036 0.0051 0.0005
H 2.553 -1.544 -2.845 2.568 -1.547 -2.825 0.0163 0.0027 -0.0093 0.0000
H -1.306 3.822 -2.794 -1.200 3.828 -2.780 0.0326 -0.0170 -0.0008 0.0017
H 1.280 2.214 -4.463 1.249 2.302 -4.482 0.0043 0.0053 -0.0083 0.0002
H 5.290 3.755 -3.250 5.257 3.778 -3.233 -0.0073 -0.0002 0.0006 0.0001
H 6.035 4.514 0.112 5.927 4.518 0.133 -0.0327 -0.0098 -0.0225 0.0015
H 0.126 1.871 2.558 0.164 1.868 2.569 0.0038 -0.0024 0.0006 0.0001
H -0.549 6.017 4.585 -0.552 6.069 4.645 -0.0328 0.0018 0.0410 0.0013
H 1.235 7.672 2.109 1.282 7.613 2.117 -0.0050 -0.0222 0.0154 0.0006

Sum of the work: 0.0246 hartree. Energy above the relaxed shape: 0.0249 hartree

## CP(C)C1=C[C@@H]1c1ccncc1

24
positions, relaxed positions, forces, work
C -0.616 -2.581 -3.483 -0.646 -2.516 -3.502 -0.0309 0.0503 -0.0342 0.0024
P -3.756 -2.539 -1.953 -3.746 -2.535 -1.942 0.0051 -0.0045 0.0115 0.0001
C -5.442 -0.274 -3.895 -5.465 -0.223 -3.870 -0.0167 0.0229 0.0044 0.0008
C -3.021 -0.594 0.746 -2.988 -0.613 0.715 0.0013 0.0123 0.0036 -0.0002
C -3.326 1.238 2.407 -3.349 1.176 2.358 0.0005 -0.0250 -0.0224 0.0013
C -1.105 -0.422 2.893 -1.136 -0.487 2.919 -0.0133 -0.0110 0.0203 0.0008
C 1.465 0.463 2.502 1.499 0.362 2.458 0.0386 -0.0030 -0.0130 0.0011
C 3.568 -0.828 3.655 3.522 -0.849 3.628 -0.0628 0.0172 -0.0167 0.0015
C 5.932 -0.119 3.149 5.971 -0.042 3.136 0.0490 0.0464 -0.0297 0.0029
N 6.584 1.867 1.557 6.543 1.863 1.583 -0.0436 -0.0180 0.0154 0.0011
C 4.510 3.012 0.531 4.593 3.023 0.472 0.0684 0.0239 -0.0257 0.0037
C 2.047 2.432 0.794 2.082 2.360 0.841 -0.0090 -0.0472 0.0486 0.0027
H 0.701 -3.472 -2.351 0.718 -3.480 -2.301 0.0275 -0.0215 0.0210 0.0008
H -0.860 -3.487 -5.340 -0.794 -3.558 -5.271 0.0043 -0.0012 0.0087 0.0005
H 0.007 -0.561 -3.856 0.029 -0.608 -3.881 -0.0046 -0.0240 0.0050 0.0005
H -4.360 1.504 -4.161 -4.394 1.518 -4.126 -0.0065 -0.0103 0.0009 0.0001
H -7.308 0.206 -2.979 -7.263 0.211 -2.967 0.0204 -0.0052 -0.0077 0.0004
H -5.899 -1.075 -5.734 -5.861 -1.056 -5.712 0.0021 -0.0018 -0.0006 0.0000
H -4.450 2.778 3.009 -4.426 2.771 3.006 -0.0045 0.0099 0.0059 -0.0001
H -1.236 -1.818 4.428 -1.304 -1.896 4.406 -0.0014 0.0033 -0.0055 0.0000
H 3.186 -2.371 4.845 3.198 -2.407 4.911 -0.0036 -0.0170 0.0154 0.0008
H 7.545 -0.976 4.006 7.557 -0.973 4.032 0.0058 -0.0091 0.0046 0.0001
H 5.047 4.547 -0.780 5.070 4.572 -0.776 -0.0045 -0.0074 0.0085 -0.0001
H 0.580 3.360 -0.113 0.600 3.388 -0.120 -0.0215 0.0198 -0.0182 0.0001

Sum of the work: 0.0214 hartree. Energy above the relaxed shape: 0.0213 hartree

## O=C(/C=C\C1CCC1)OCO

23
positions, relaxed positions, forces, work
O -0.624 -0.204 3.402 -0.624 -0.204 3.402 0.0004 0.0009 0.0005 0.0000
C -1.348 -2.135 2.404 -1.348 -2.135 2.404 -0.0004 -0.0006 -0.0006 0.0000
C -1.286 -2.765 -0.309 -1.286 -2.765 -0.309 -0.0001 -0.0003 0.0006 0.0000
C -0.399 -1.263 -2.145 -0.399 -1.263 -2.145 0.0002 0.0000 -0.0005 0.0000
C 0.707 1.303 -1.954 0.707 1.303 -1.954 -0.0002 -0.0001 0.0002 0.0000
C 3.304 1.745 -3.243 3.304 1.745 -3.243 0.0001 0.0002 0.0003 0.0000
C 2.345 4.365 -4.089 2.345 4.365 -4.089 -0.0002 0.0000 -0.0006 0.0000
C -0.372 3.369 -3.733 -0.372 3.369 -3.733 0.0002 0.0002 0.0005 0.0000
O -2.353 -4.059 3.733 -2.353 -4.059 3.733 -0.0006 -0.0013 0.0012 0.0000
C -2.562 -3.561 6.393 -2.562 -3.561 6.393 -0.0224 -0.0385 0.0179 0.0000
O -0.238 -3.413 7.566 -0.238 -3.413 7.566 -0.0018 -0.0016 -0.0002 0.0000
H -2.033 -4.607 -0.775 -2.033 -4.607 -0.775 0.0000 0.0002 0.0000 0.0000
H -0.491 -2.015 -4.055 -0.491 -2.015 -4.055 0.0000 0.0001 0.0001 0.0000
H 0.744 1.966 -0.014 0.744 1.966 -0.014 -0.0001 0.0000 -0.0002 0.0000
H 4.975 1.641 -2.051 4.975 1.641 -2.051 0.0000 0.0000 -0.0001 0.0000
H 3.541 0.485 -4.856 3.541 0.485 -4.856 0.0000 -0.0002 -0.0002 0.0000
H 2.887 5.033 -5.955 2.887 5.033 -5.955 0.0000 -0.0001 0.0003 0.0000
H 2.799 5.809 -2.697 2.799 5.809 -2.697 0.0000 0.0001 0.0002 0.0000
H -1.794 4.632 -2.953 -1.794 4.632 -2.953 0.0000 0.0000 -0.0002 0.0000
H -1.087 2.530 -5.474 -1.087 2.530 -5.474 -0.0002 -0.0001 -0.0002 0.0000
H -3.660 -1.833 6.618 -3.660 -1.833 6.618 -0.0006 -0.0015 0.0007 0.0000
H -3.654 -5.346 7.223 -3.555 -5.184 7.146 0.0257 0.0423 -0.0196 0.0055
H 0.503 -1.837 7.041 0.503 -1.837 7.041 -0.0003 0.0002 -0.0003 0.0000

Sum of the work: 0.0055 hartree. Energy above the relaxed shape: 0.0060 hartree

## N#CCc1ncccc1C=O

17
positions, relaxed positions, forces, work
N -0.821 -1.045 -6.607 -0.755 -1.020 -6.692 0.1038 -0.0445 -0.1926 0.0111
C -1.791 -0.629 -4.863 -1.753 -0.637 -4.787 -0.1094 0.0489 0.2219 0.0062
C -3.010 -0.180 -2.293 -2.987 -0.209 -2.349 0.0233 -0.0044 -0.0328 0.0013
C -1.209 -0.556 -0.127 -1.148 -0.549 -0.188 0.0088 0.0159 -0.0170 0.0008
N -1.508 -2.633 1.183 -1.482 -2.638 1.172 -0.0171 -0.0093 -0.0043 -0.0002
C 0.062 -3.099 3.070 0.108 -3.095 3.083 0.0054 -0.0013 0.0075 0.0002
C 2.024 -1.522 3.676 2.103 -1.522 3.725 0.0265 0.0203 0.0086 0.0013
C 2.421 0.730 2.299 2.437 0.659 2.315 -0.0111 -0.0314 0.0093 0.0011
C 0.746 1.191 0.352 0.795 1.186 0.330 0.0093 0.0078 0.0009 0.0002
C 1.211 3.538 -1.079 1.190 3.569 -1.079 0.0001 -0.0006 0.0093 0.0000
O -0.137 4.360 -2.695 -0.174 4.381 -2.721 -0.0142 0.0077 -0.0193 0.0006
H -3.751 1.703 -2.340 -3.782 1.686 -2.360 -0.0067 0.0083 0.0014 0.0000
H -4.427 -1.584 -2.130 -4.482 -1.599 -2.110 -0.0176 -0.0096 0.0039 0.0006
H -0.276 -4.800 4.128 -0.243 -4.814 4.133 0.0003 -0.0040 0.0018 0.0000
H 3.339 -1.975 5.187 3.337 -1.991 5.278 -0.0054 -0.0020 -0.0014 0.0000
H 3.994 1.963 2.720 3.954 1.965 2.737 -0.0014 0.0015 -0.0007 0.0000
H 2.875 4.641 -0.507 2.884 4.631 -0.483 0.0053 -0.0033 0.0036 0.0001

Sum of the work: 0.0232 hartree. Energy above the relaxed shape: 0.0220 hartree

## CC(=O)N/C=C/N(C)CP(C)C

29
positions, relaxed positions, forces, work
C 6.917 3.209 6.451 6.913 3.232 6.455 0.0014 0.0027 -0.0041 0.0000
C 4.748 4.041 4.811 4.685 3.979 4.842 -0.0295 -0.0246 -0.0121 0.0015
O 3.820 6.156 4.729 3.869 6.132 4.798 0.0159 -0.0100 0.0023 0.0006
N 3.656 2.043 3.436 3.671 2.087 3.417 0.0072 0.0193 0.0041 0.0004
C 1.622 2.499 1.768 1.622 2.486 1.785 0.0042 -0.0193 0.0012 0.0001
C 0.607 0.615 0.396 0.626 0.610 0.407 0.0099 0.0004 0.0076 0.0001
N -1.303 0.790 -1.382 -1.280 0.865 -1.402 0.0153 0.0750 -0.0084 0.0031
C -2.446 3.387 -1.535 -2.429 3.344 -1.535 0.0397 -0.0172 0.0296 0.0007
C -3.088 -1.095 -1.379 -3.109 -1.196 -1.403 -0.0327 -0.0622 0.0003 0.0035
P -1.670 -4.233 -2.400 -1.673 -4.249 -2.345 0.0030 0.0072 0.0250 0.0006
C -4.561 -6.058 -2.357 -4.593 -6.121 -2.343 0.0084 -0.0422 -0.0103 0.0011
C -1.329 -3.644 -5.708 -1.361 -3.634 -5.741 -0.0311 -0.0104 -0.0245 0.0008
H 8.599 4.166 5.814 8.583 4.202 5.747 0.0073 0.0016 -0.0034 0.0001
H 6.589 3.858 8.340 6.577 3.878 8.376 -0.0036 0.0029 0.0107 0.0002
H 7.248 1.172 6.486 7.266 1.207 6.465 -0.0026 0.0038 -0.0032 0.0001
H 4.359 0.268 3.565 4.429 0.352 3.535 -0.0006 0.0086 0.0003 0.0003
H 1.029 4.410 1.715 1.000 4.424 1.742 -0.0033 0.0118 0.0009 0.0001
H 1.372 -1.265 0.558 1.345 -1.298 0.591 0.0011 -0.0053 0.0026 0.0001
H -3.398 3.820 0.257 -3.381 3.871 0.233 0.0014 0.0032 -0.0020 0.0001
H -3.731 3.385 -3.002 -3.805 3.362 -3.061 -0.0285 -0.0002 -0.0306 0.0020
H -0.973 4.807 -1.941 -0.986 4.753 -1.941 -0.0058 -0.0084 0.0043 0.0003
H -4.590 -0.766 -2.759 -4.584 -0.732 -2.772 0.0019 0.0061 -0.0007 0.0001
H -4.067 -1.460 0.459 -4.026 -1.434 0.449 0.0056 0.0045 -0.0050 0.0002
H -4.186 -8.036 -3.219 -4.220 -7.951 -3.203 -0.0072 0.0336 0.0120 0.0016
H -6.082 -5.158 -3.328 -6.110 -5.191 -3.388 -0.0109 0.0062 -0.0138 0.0005
H -5.237 -6.387 -0.466 -5.213 -6.449 -0.407 0.0023 -0.0016 0.0105 0.0004
H 0.033 -2.203 -6.008 0.054 -2.165 -6.023 0.0148 0.0122 -0.0037 0.0004
H -3.158 -3.029 -6.610 -3.145 -3.020 -6.575 0.0160 -0.0050 0.0081 0.0002
H -0.734 -5.400 -6.651 -0.722 -5.341 -6.698 0.0004 0.0071 0.0023 0.0002

Sum of the work: 0.0196 hartree. Energy above the relaxed shape: 0.0194 hartree